**Effects of one substituent (computed, gas phase, 298.15 K, ±1.8 to 4 kJ/mol)**

Addition of hydrogen cyanide to the carbonyl group with C#N

substituent,molecule,product,reaction enthalpy (kJ/mol)
trifluoromethyl,O=C(CC(F)(F)F)c1ccc(C(F)(F)F)cc1,N#CC(O)(CC(F)(F)F)c1ccc(C(F)(F)F)cc1,-32.2
2-furyl,O=C(Cc1ccco1)c1ccc(C(F)(F)F)cc1,N#CC(O)(Cc1ccco1)c1ccc(C(F)(F)F)cc1,-42.2
difluoromethyl,O=C(CC(F)F)c1ccc(C(F)(F)F)cc1,N#CC(O)(CC(F)F)c1ccc(C(F)(F)F)cc1,-34.2
dimethylamino,CN(C)CC(=O)c1ccc(C(F)(F)F)cc1,CN(C)CC(O)(C#N)c1ccc(C(F)(F)F)cc1,-49.2
H,CC(=O)c1ccc(C(F)(F)F)cc1,CC(O)(C#N)c1ccc(C(F)(F)F)cc1,-33.5
carboxymethyl,O=C(O)CCC(=O)c1ccc(C(F)(F)F)cc1,N#CC(O)(CCC(=O)O)c1ccc(C(F)(F)F)cc1,-38.3
acetoxy,CC(=O)OCC(=O)c1ccc(C(F)(F)F)cc1,CC(=O)OCC(O)(C#N)c1ccc(C(F)(F)F)cc1,-44.6

Bond dissociation enthalpy

substituent,molecule,product,bond dissociation enthalpy (kJ/mol)
trifluoromethyl,CC#CCC(=N)OCC(F)(F)F,CC#CCC(=N)[O] + [CH2]C(F)(F)F,343.0
isopropenyl,C=C(C)COC(=N)CC#CC,[CH2]C(=C)C + CC#CCC(=N)[O],288.3
hydroxymethyl,CC#CCC(=N)OCCO,CC#CCC(=N)[O] + [CH2]CO,355.5
propargyl,C#CCCOC(=N)CC#CC,C#CC[CH2] + CC#CCC(=N)[O],348.5
2-hydroxyethyl,CC#CCC(=N)OCCCO,CC#CCC(=N)[O] + [CH2]CCO,364.4
methyl,CC#CCC(=N)OCC,CC#CCC(=N)[O] + [CH2]C,346.1
H,CC#CCC(=N)OC,CC#CCC(=N)[O] + [CH3],337.8
phenoxy,CC#CCC(=N)OCOc1ccccc1,CC#CCC(=N)[O] + [CH2]Oc1ccccc1,348.0

substituent,molecule,product,bond dissociation enthalpy (kJ/mol)
mercapto,NC(CS)CCl,NC([CH]Cl)CS + [H],412.4
acetyl,CC(=O)CC(N)CCl,CC(=O)CC(N)[CH]Cl + [H],412.8
carbamoyl,NC(=O)CC(N)CCl,NC(=O)CC(N)[CH]Cl + [H],411.9
fluoro,NC(CF)CCl,NC([CH]Cl)CF + [H],412.0
formyl,NC(CCl)CC=O,NC([CH]Cl)CC=O + [H],413.0
dimethylamino,CN(C)CC(N)CCl,CN(C)CC(N)[CH]Cl + [H],410.9
amino,NCC(N)CCl,NCC(N)[CH]Cl + [H],414.1
methylsulfonyl,CS(=O)(=O)CC(N)CCl,CS(=O)(=O)CC(N)[CH]Cl + [H],410.6